Calculated conformers (gas phase, atoms numbered as in the SMILES, hydrogens last, ±0.004 eV)

CC(C)[C@@H]1CNC[C@@H](C(N)=O)C1

conformer	shape	ΔE (eV)
1	C1-C2-C4-C5 -179°; C7-C8-C9-N10 -170°; C8-C9-N10-H27 11°; C2 on C4 equatorial; C9 on C8 axial	0.000
2	C1-C2-C4-C5 -179°; C7-C8-C9-N10 -65°; C8-C9-N10-H27 -173°; C2 on C4 equatorial; C9 on C8 axial	0.052
3	C1-C2-C4-C5 169°; C7-C8-C9-N10 -117°; C8-C9-N10-H27 2°; C2 on C4 axial; C9 on C8 equatorial	0.071
4	C1-C2-C4-C5 -68°; C7-C8-C9-N10 -61°; C8-C9-N10-H27 -172°; C2 on C4 equatorial; C9 on C8 axial	0.074

C[C@@H](NS(=O)(=O)[C@H]1CCc2ccccc2C1)Oc1nonc1F

conformer	shape	ΔE (eV)
1	C1-C2-N3-S4 -167°; C2-N3-S4-O5 -134°; N3-S4-C7-C8 64°; C1-C2-O17-C18 89°; C2-O17-C18-N19 -9°	0.000
2	C1-C2-N3-S4 -165°; C2-N3-S4-O5 -142°; N3-S4-C7-C8 64°; C1-C2-O17-C18 88°; C2-O17-C18-N19 -9°	0.001
3	C1-C2-N3-S4 -161°; C2-N3-S4-O5 167°; N3-S4-C7-C8 168°; C1-C2-O17-C18 81°; C2-O17-C18-N19 -7°	0.029
4	C1-C2-N3-S4 -168°; C2-N3-S4-O5 3°; N3-S4-C7-C8 170°; C1-C2-O17-C18 87°; C2-O17-C18-N19 -9°	0.058

CC(C)CO[SiH2][S@@](C)=O

conformer	shape	ΔE (eV)
1	C1-C2-C4-O5 -177°; C2-C4-O5-Si6 -135°; C4-O5-Si6-S7 65°; O5-Si6-S7-C8 -175°	0.000
2	C1-C2-C4-O5 -60°; C2-C4-O5-Si6 170°; C4-O5-Si6-S7 -69°; O5-Si6-S7-C8 -56°	0.001
3	C1-C2-C4-O5 176°; C2-C4-O5-Si6 177°; C4-O5-Si6-S7 -70°; O5-Si6-S7-C8 -56°	0.002
4	C1-C2-C4-O5 -175°; C2-C4-O5-Si6 -172°; C4-O5-Si6-S7 -71°; O5-Si6-S7-C8 -56°	0.012
5	C1-C2-C4-O5 -176°; C2-C4-O5-Si6 163°; C4-O5-Si6-S7 67°; O5-Si6-S7-C8 -173°	0.027

C=CC[C@@H](C(=O)NCO)N(C)C

conformer	shape	ΔE (eV)
1	C1-C2-C3-C4 -128°; C2-C3-C4-C5 -67°; C3-C4-C5-O6 -81°; C4-C5-N7-C8 175°; C5-N7-C8-O9 -62°; hydrogen bond O9-H···O6 2.30 Å	0.000
2	C1-C2-C3-C4 128°; C2-C3-C4-C5 167°; C3-C4-C5-O6 -37°; C4-C5-N7-C8 172°; C5-N7-C8-O9 -62°; hydrogen bond O9-H···O6 2.27 Å	0.021
3	C1-C2-C3-C4 -105°; C2-C3-C4-C5 171°; C3-C4-C5-O6 -26°; C4-C5-N7-C8 -177°; C5-N7-C8-O9 63°; hydrogen bond O9-H···O6 2.29 Å	0.053
4	C1-C2-C3-C4 120°; C2-C3-C4-C5 53°; C3-C4-C5-O6 -92°; C4-C5-N7-C8 -176°; C5-N7-C8-O9 64°; hydrogen bond O9-H···O6 2.28 Å	0.054
5	C1-C2-C3-C4 -106°; C2-C3-C4-C5 76°; C3-C4-C5-O6 25°; C4-C5-N7-C8 -16°; C5-N7-C8-O9 -71°; hydrogen bond O9-H···N10 1.94 Å	0.070

CC(=O)ON1CCO[C@@H](C(N)=O)C1

conformer	shape	ΔE (eV)
1	C1-C2-O4-N5 176°; C2-O4-N5-C6 86°; O8-C9-C10-N11 -4°; C9-C10-N11-H22 2°; O4 on N5 equatorial; C10 on C9 equatorial	0.000
2	C1-C2-O4-N5 177°; C2-O4-N5-C6 86°; O8-C9-C10-N11 -4°; C9-C10-N11-H22 -180°; O4 on N5 equatorial; C10 on C9 equatorial	0.001
3	C1-C2-O4-N5 177°; C2-O4-N5-C6 86°; O8-C9-C10-N11 -7°; C9-C10-N11-H22 4°; O4 on N5 equatorial; C10 on C9 equatorial	0.003
4	C1-C2-O4-N5 1°; C2-O4-N5-C6 127°; O8-C9-C10-N11 -2°; C9-C10-N11-H22 180°; O4 on N5 equatorial; C10 on C9 equatorial	0.086

CCCN(C)[C@@H]1[C@@H]2CCO[C@@H]2O[C@H]1C(C)(C)C

conformer	shape	ΔE (eV)
1	C1-C2-C3-N4 55°; C2-C3-N4-C5 63°; C3-N4-C6-C7 -65°; O12-C13-C14-C15 -170°	0.000
2	C1-C2-C3-N4 -60°; C2-C3-N4-C5 165°; C3-N4-C6-C7 -59°; O12-C13-C14-C15 -174°	0.020
3	C1-C2-C3-N4 175°; C2-C3-N4-C5 61°; C3-N4-C6-C7 -61°; O12-C13-C14-C15 67°	0.038
4	C1-C2-C3-N4 -173°; C2-C3-N4-C5 -63°; C3-N4-C6-C7 -157°; O12-C13-C14-C15 65°	0.042
5	C1-C2-C3-N4 57°; C2-C3-N4-C5 68°; C3-N4-C6-C7 76°; O12-C13-C14-C15 65°	0.043